Reaction energies (computed, gas phase, 298.15 K, ±2 kJ/mol)

| reaction | heat of reaction (kJ/mol) | Gibbs energy of reaction (kJ/mol) |
| --- | --- | --- |
| CC1(CCO)CCC1F + hydrogen ([H][H]) = CC(CCO)CCCF | -114.4 | -88.2 |
| CC1(CCO)CCC1F = C=CC1(C)CCC1F + water (O) | 34.4 | -14.6 |
| CC1(CCO)CCC1F = CC1(CC=O)CCC1F + hydrogen ([H][H]) | 69.0 | 30.9 |
| CC1(CCO)CCC1F + chlorine (ClCl) = CC1(CCO)CCC1(F)Cl + hydrogen chloride (Cl) | -130.9 | -130.1 |
| CC1(CCO)CCC1F + hydrogen ([H][H]) = CC(F)C(C)(C)CCO | -139.7 | -109.2 |
| CC1(CCO)CCC1F + chlorine (ClCl) = OCCC1(CCl)CCC1F + hydrogen chloride (Cl) | -116.1 | -115.9 |
| CC1(CCO)CCC1F + methane (C) = CC1(C)CCC1F + ethanol (CCO) | 8.4 | -3.3 |
| CC1(CCO)CCC1F + methane (C) = CCC1(C)CCC1F + methanol (CO) | 22.4 | 11.4 |
| CC1(CNN)CC1 + methane (C) = CC1(C)CC1 + CNN | 19.7 | 13.5 |
| CC1(CNN)CC1 + hydrogen ([H][H]) = CC(C)(C)CNN | -152.9 | -118.7 |
| CC1(CNN)CC1 + chlorine (ClCl) = NNCC1(CCl)CC1 + hydrogen chloride (Cl) | -123.3 | -121.1 |
| CC1(CNN)CC1 + chlorine (ClCl) = CC1(CNN)CC1Cl + hydrogen chloride (Cl) | -118.5 | -116.4 |
| CC1(CNN)CC1 + hydrogen ([H][H]) = CCC(C)CNN | -139.3 | -107.0 |
| CC1(F)CCCC1 + chlorine (ClCl) = FC1(CCl)CCCC1 + hydrogen chloride (Cl) | -112.4 | -110.2 |
| CC1(F)CCCC1 + chlorine (ClCl) = CC1(F)CCC(Cl)C1 + hydrogen chloride (Cl) | -132.6 | -127.8 |